Geometry (computed, isolated molecules, Å, at the energy minimum)

22
C8H10F3N
H -1.635 1.680 -2.030
H -1.558 -0.874 -1.168
N -0.149 0.690 -0.938
C 1.212 0.332 -1.010
H 1.638 0.361 -2.008
C -2.109 0.275 0.510
H 0.765 -3.398 2.749
C 1.601 0.006 1.465
H 3.015 -0.300 -0.218
C -0.641 1.272 -2.179
H 0.742 0.662 1.606
H -0.482 -1.021 0.224
C 1.003 -2.430 2.384
H -0.680 0.532 -2.989
C 1.279 -1.327 1.983
C 2.001 -0.006 0.015
F -2.887 -0.707 0.981
F -1.604 0.926 1.560
H 2.418 0.418 2.057
F -2.908 1.136 -0.136
C -1.038 -0.311 -0.384
H 0.017 2.084 -2.478

Structure: C#CC/C=C\N(C)CC(F)(F)F

31
C9H13ClN4O2S2
C 1.437 0.830 -0.096
H -4.010 -3.553 0.406
H 2.545 1.052 -1.935
C -4.195 -2.924 1.272
Cl 1.616 -1.768 2.794
H -4.960 -3.356 1.907
H -4.486 -1.932 0.938
H 3.544 0.773 -0.492
H 1.578 4.759 -1.442
S 3.042 3.050 -0.712
C -1.937 -2.357 1.533
N -0.857 -1.460 -0.250
C 0.236 -1.336 0.484
C 2.669 1.293 -0.880
H -0.813 1.589 -2.442
O 1.546 1.137 1.275
S 0.055 3.227 -0.501
C 0.204 -1.806 1.820
H 1.421 -1.002 -1.228
N -0.089 1.010 -2.035
N -0.871 -2.315 2.350
H -0.675 1.110 0.025
N -1.976 -1.974 0.267
C 0.124 1.424 -0.655
H 2.339 -1.061 0.282
H 1.432 3.321 -2.473
H -0.444 0.058 -2.031
C 1.420 -0.706 -0.180
O -3.028 -2.852 2.098
H 1.609 2.098 1.347
C 1.523 3.673 -1.447

Structure: COc1nnc(C[C@@]2(O)CSCS[C@H]2N)c(Cl)n1